## Effects of one substituent, calculated (isolated molecules, 298.15 K, machine-learned potential, ±0.6 kcal/mol)

### Bond dissociation enthalpy

substituent: molecule, product, bond dissociation enthalpy (kcal/mol)
methyl: CCC(=O)Nc1cccc(C)c1, CCC(=O)[N]c1cccc(C)c1 + [H], 95.7
H: CC(=O)Nc1cccc(C)c1, CC(=O)[N]c1cccc(C)c1 + [H], 95.9
hydroxymethyl: Cc1cccc(NC(=O)CCO)c1, Cc1cccc([N]C(=O)CCO)c1 + [H], 96.2
trifluoromethyl: Cc1cccc(NC(=O)CC(F)(F)F)c1, Cc1cccc([N]C(=O)CC(F)(F)F)c1 + [H], 96.6
cyclopropyl: Cc1cccc(NC(=O)CC2CC2)c1, Cc1cccc([N]C(=O)CC2CC2)c1 + [H], 96.9
cyano: Cc1cccc(NC(=O)CC#N)c1, Cc1cccc([N]C(=O)CC#N)c1 + [H], 97.4
methylthio: CSCC(=O)Nc1cccc(C)c1, CSCC(=O)[N]c1cccc(C)c1 + [H], 97.5
aminomethyl: Cc1cccc(NC(=O)CCN)c1, Cc1cccc([N]C(=O)CCN)c1 + [H], 97.8

### Deprotonation enthalpy

substituent: molecule, product, deprotonation enthalpy (kcal/mol)
cyanomethyl: N#CCCC(=O)CC(O)[SiH3], N#CCCC(=O)CC([O-])[SiH3], 350.0
difluoromethyl: O=C(CC(F)F)CC(O)[SiH3], O=C(CC(F)F)CC([O-])[SiH3], 350.2
acetoxy: CC(=O)OCC(=O)CC(O)[SiH3], CC(=O)OCC(=O)CC([O-])[SiH3], 353.3
4-methoxyphenyl: COc1ccc(CC(=O)CC(O)[SiH3])cc1, COc1ccc(CC(=O)CC([O-])[SiH3])cc1, 354.0
methylthio: CSCC(=O)CC(O)[SiH3], CSCC(=O)CC([O-])[SiH3], 355.7
H: CC(=O)CC(O)[SiH3], CC(=O)CC([O-])[SiH3], 358.6

### Proton affinity

substituent: molecule, product, proton affinity (kcal/mol)
nitro: CC(=O)OCNC(=O)NC[N+](=O)[O-], CC(=O)OCNC(=[OH+])NC[N+](=O)[O-], 205.8
fluoro: CC(=O)OCNC(=O)NCF, CC(=O)OCNC(=[OH+])NCF, 216.2
chloro: CC(=O)OCNC(=O)NCCl, CC(=O)OCNC(=[OH+])NCCl, 218.6
carboxy: CC(=O)OCNC(=O)NCC(=O)O, CC(=O)OCNC(=[OH+])NCC(=O)O, 220.8
formyl: CC(=O)OCNC(=O)NCC=O, CC(=O)OCNC(=[OH+])NCC=O, 221.9
ethyl: CCCNC(=O)NCOC(C)=O, CCCNC(=[OH+])NCOC(C)=O, 224.8
hydroxymethyl: CC(=O)OCNC(=O)NCCO, CC(=O)OCNC(=[OH+])NCCO, 226.7
acetamido: CC(=O)NCNC(=O)NCOC(C)=O, CC(=O)NCNC(=[OH+])NCOC(C)=O, 226.8